Relaxed molecules: calculated positions (pm); atoms in the order of the SMILES, hydrogens last

C1: at (-205.8, 47.0, -314.8)
C2: at (-105.9, 122.6, -268.8)
C3: at (-59.8, 245.2, -341.9)
C4: at (-30.7, 94.5, -141.6)
C5: at (-67.3, -34.4, -69.0)
C6: at (-25.1, -154.7, -150.4)
O7: at (76.8, -163.2, -213.9)
O8: at (-113.3, -256.1, -140.5)
C9: at (-0.9, -42.0, 67.1)
C10: at (137.8, -48.9, 79.3)
C11: at (197.3, -52.4, 204.9)
C12: at (120.6, -49.1, 321.3)
C13: at (185.3, -50.0, 457.0)
C14: at (-18.0, -43.2, 308.4)
C15: at (-77.9, -39.8, 183.0)
H16: at (-256.1, 72.8, -406.9)
H17: at (-240.3, -42.0, -264.0)
H18: at (-120.0, 263.5, -430.6)
H19: at (-65.3, 332.9, -277.3)
H20: at (44.5, 234.4, -372.3)
H21: at (76.3, 92.6, -163.8)
H22: at (-45.7, 178.1, -72.6)
H23: at (-175.1, -39.9, -54.1)
H24: at (-76.1, -329.5, -191.0)
H25: at (199.4, -53.1, -9.5)
H26: at (305.1, -58.2, 212.5)
H27: at (187.5, 50.4, 499.5)
H28: at (130.4, -113.8, 526.1)
H29: at (287.8, -86.0, 451.3)
H30: at (-79.9, -41.8, 397.1)
H31: at (-185.9, -35.7, 175.3)

SMILES: C=C(C)C[C@@H](C(=O)O)c1ccc(C)cc1

N1: at (-157.3, 152.6, 111.2)
C2: at (-159.9, 182.9, -31.6)
N3: at (-142.4, 62.0, -108.4)
C4: at (-26.2, -9.3, -114.0)
S5: at (1.9, -118.5, -236.2)
N6: at (60.8, 18.1, -13.9)
C7: at (178.9, -61.2, 3.3)
C8: at (149.3, -195.4, 67.1)
O9: at (47.5, -224.8, 123.4)
O10: at (255.6, -277.3, 57.3)
H11: at (-166.2, 237.5, 165.5)
H12: at (-234.0, 91.3, 135.4)
H13: at (-78.7, 253.5, -51.1)
H14: at (-253.3, 227.7, -65.8)
H15: at (-201.6, 47.5, -188.3)
H16: at (18.7, 59.0, 69.0)
H17: at (248.8, -8.3, 68.2)
H18: at (226.9, -77.9, -92.7)
H19: at (231.0, -359.3, 102.0)

SMILES: NCNC(=S)NCC(=O)O

N1: at (-93.3, 72.9, 277.6)
C2: at (-0.7, 80.4, 191.3)
C3: at (140.0, 26.9, 205.5)
Cl4: at (169.3, -57.4, 358.6)
C5: at (-27.4, 144.8, 57.6)
C6: at (-32.3, 41.9, -53.1)
C7: at (-125.7, -61.7, -47.0)
C8: at (-131.3, -157.4, -147.5)
C9: at (-43.6, -151.0, -255.4)
C10: at (49.7, -48.3, -262.0)
C11: at (55.3, 47.5, -161.1)
H12: at (-59.8, 24.4, 361.0)
H13: at (211.3, 108.9, 199.3)
H14: at (160.9, -43.1, 124.8)
H15: at (-122.6, 197.1, 65.4)
H16: at (50.3, 218.1, 35.4)
H17: at (-193.7, -66.7, 37.0)
H18: at (-204.3, -237.0, -141.8)
H19: at (-48.2, -225.4, -333.5)
H20: at (118.1, -42.4, -345.5)
H21: at (127.9, 127.5, -166.8)

SMILES: N=C(CCl)Cc1ccccc1